# Calculated dissociation curves (gas phase, molecules kept rigid in the shapes that they have in contact, zero with the same shapes far apart, ±0.1 kcal/mol)

## N/C=C/P and hydrogen fluoride, F, N···H

distance (Å)	energy (kcal/mol)
1.35	-2.0
1.55	-8.8
1.75	-10.2
1.95	-9.5
2.15	-8.1
2.45	-5.9
2.75	-4.2
3.25	-2.4
3.75	-1.4
4.75	-0.6
5.75	-0.3
7.75	-0.1

## guanidinium, NC(N)=[NH2+] and ammonia, N, H···N

distance (Å)	energy (kcal/mol)
1.47	-11.4
1.67	-17.0
1.87	-18.3
2.07	-17.5
2.27	-16.0
2.57	-13.4
2.87	-11.1
3.37	-8.1
3.87	-6.1
4.87	-3.8
5.87	-2.6
7.87	-1.4

## acetone, CC(C)=O and aniline, Nc1ccccc1, C···C

distance (Å)	energy (kcal/mol)
2.76	-3.8
2.96	-6.6
3.16	-7.2
3.36	-6.9
3.56	-6.1
3.86	-4.8
4.16	-3.7
4.66	-2.3
5.16	-1.5
6.16	-0.7
7.16	-0.4
9.16	-0.1

## C=CNC(=O)O and bromomethane, CBr, H···Br

distance (Å)	energy (kcal/mol)
2.19	-2.4
2.39	-5.4
2.59	-6.0
2.79	-5.7
2.99	-4.9
3.29	-3.8
3.59	-2.8
4.09	-1.7
4.59	-1.1
5.59	-0.5
6.59	-0.3
8.59	-0.1